# Heats of reaction (calculated, gas phase, 298.15 K, ±3 kJ/mol)

reaction	type	ΔH (kJ/mol)
COCO[SiH2]c1ccc(OC)cc1 + nitric acid (O[N+](=O)[O-]) = COCO[SiH2]c1ccc(OC)c([N+](=O)[O-])c1 + water (O)	nitration of the aromatic ring with nitric acid	-104.3
COCO[SiH2]c1ccc(OC)cc1 + chlorine (ClCl) = COCO[SiH2]c1ccc(OC)c(Cl)c1 + hydrogen chloride (Cl)	chlorination of the aromatic ring	-113.3
COCO[SiH2]c1ccc(OC)cc1 + chlorine (ClCl) = COCO[SiH2]c1ccc(OCCl)cc1 + hydrogen chloride (Cl)	chlorination of a saturated carbon	-125.2
COCO[SiH2]c1ccc(OC)cc1 + chlorine (ClCl) = COCO[SiH2]c1ccc(OC)cc1Cl + hydrogen chloride (Cl)	chlorination of the aromatic ring	-125.6
COCO[SiH2]c1ccc(OC)cc1 + nitric acid (O[N+](=O)[O-]) = COCO[SiH2]c1ccc(OC)cc1[N+](=O)[O-] + water (O)	nitration of the aromatic ring with nitric acid	-132.3
COCO[SiH2]c1ccc(OC)cc1 + chlorine (ClCl) = COc1ccc([SiH2]OC(Cl)OC)cc1 + hydrogen chloride (Cl)	chlorination of a saturated carbon	-142.3
CC(=O)OC1CCCC(O)N1 + chlorine (ClCl) = CC(=O)OC1CCC(Cl)C(O)N1 + hydrogen chloride (Cl)	chlorination of a saturated carbon	-112.7
CC(=O)OC1CCCC(O)N1 = CC(=O)OC1CCC=CN1 + water (O)	loss of water	41.2
CC(=O)OC1CCCC(O)N1 + methane (C) = ethane (CC) + O=COC1CCCC(O)N1	exchange of groups with methane	40.0
CC(=O)OC1CCCC(O)N1 + water (O) = acetic acid (CC(=O)O) + OC1CCCC(O)N1	hydrolysis of the C(=O)-O bond	19.0
CC(=O)OC1CCCC(O)N1 = CC(=O)OC1CCCC(=O)N1 + hydrogen ([H][H])	loss of hydrogen from the alcohol	9.4
CC(=O)OC1CCCC(O)N1 + chlorine (ClCl) = CC(=O)OC1CCCC(O)(Cl)N1 + hydrogen chloride (Cl)	chlorination of a saturated carbon	-136.5
N#CC1(OC(=O)c2cnccn2)CCNC(F)O1 + chlorine (ClCl) = N#CC1(OC(=O)c2cnccn2)CCNC(F)(Cl)O1 + hydrogen chloride (Cl)	chlorination of a saturated carbon	-118.4
N#CC1(OC(=O)c2cnccn2)CCNC(F)O1 + water (O) = N#CC1(O)CCNC(F)O1 + O=C(O)c1cnccn1	hydrolysis of the C(=O)-O bond	-25.4
N#CC1(OC(=O)c2cnccn2)CCNC(F)O1 + chlorine (ClCl) = N#CC1(OC(=O)c2cnccn2)OC(F)NCC1Cl + hydrogen chloride (Cl)	chlorination of a saturated carbon	-101.9
N#CC1(OC(=O)c2cnccn2)CCNC(F)O1 + chlorine (ClCl) = N#CC1(OC(=O)c2cnc(Cl)cn2)CCNC(F)O1 + hydrogen chloride (Cl)	chlorination of the aromatic ring	-131.2
N#CC1(OC(=O)c2cnccn2)CCNC(F)O1 + methane (C) = hydrogen cyanide (C#N) + CC1(OC(=O)c2cnccn2)CCNC(F)O1	exchange of groups with methane	-12.0
N#CC1(OC(=O)c2cnccn2)CCNC(F)O1 + nitric acid (O[N+](=O)[O-]) = N#CC1(OC(=O)c2cnc([N+](=O)[O-])cn2)CCNC(F)O1 + water (O)	nitration of the aromatic ring with nitric acid	-104.8
CCC(C(=O)O)C(=O)NCC(N)=O + chlorine (ClCl) = CCC(Cl)(C(=O)O)C(=O)NCC(N)=O + hydrogen chloride (Cl)	chlorination of a saturated carbon	-106.4
CCC(C(=O)O)C(=O)NCC(N)=O + methane (C) = propane (CCC) + NC(=O)CNC(=O)CC(=O)O	exchange of groups with methane	18.4
CCC(C(=O)O)C(=O)NCC(N)=O + methylamine (CN) = CCC(C(=O)NC)C(=O)NCC(N)=O + water (O)	condensation of the acid with methylamine	-32.2
CCC(C(=O)O)C(=O)NCC(N)=O + water (O) = CCC(C(=O)O)C(=O)O + NCC(N)=O	hydrolysis of the C(=O)-N bond	39.0
CCC(C(=O)O)C(=O)NCC(N)=O + chlorine (ClCl) = CCC(C(=O)O)C(=O)NC(Cl)C(N)=O + hydrogen chloride (Cl)	chlorination of a saturated carbon	-107.8
CCC(C(=O)O)C(=O)NCC(N)=O + water (O) = CCC(C(=O)O)C(=O)NCC(=O)O + ammonia (N)	hydrolysis of the C(=O)-N bond	12.9
CCC(C(=O)O)C(=O)NCC(N)=O + methanol (CO) = CCC(C(=O)NCC(N)=O)C(=O)OC + water (O)	esterification with methanol	-21.4
CCC(C(=O)O)C(=O)NCC(N)=O + methane (C) = CCC(C)C(=O)NCC(N)=O + formic acid (O=CO)	exchange of groups with methane	35.9